Calculated electron affinities of radicals (isolated molecules, 298.15 K, machine-learned potential, ±0.5 kcal/mol):

| radical | anion | electron affinity (kcal/mol) |
| --- | --- | --- |
| Cc1ccc([O])nn1 | Cc1ccc([O-])nn1 | 67.8 |